Computed vibrations (isolated molecules, harmonic)

C=C(C)CC(=O)O/N=C/C(N)=O, C7H10N2O3:

Vibrational wavenumbers, cm⁻¹: 20, 36, 60, 69, 93, 120, 168, 189, 223, 266, 286, 304, 366, 409, 442, 482, 547, 572, 594, 599, 684, 739, 776, 852, 907, 923, 940, 969, 975, 988, 1014, 1052, 1070, 1108, 1126, 1219, 1301, 1311, 1372, 1416, 1418, 1449, 1463, 1491, 1507, 1618, 1665, 1714, 1772, 1854, 3033, 3046, 3097, 3101, 3134, 3146, 3173, 3236, 3598, 3743
Zero-point energy: 447.7 kJ/mol
Entropy at 298.15 K (vibrations below 60 cm^-1 counted as 60): 484.3 J/(mol K)
Rotational constants (GHz): 3.364, 0.314, 0.304

C=C(C)CC(=O)O/N=C\C1CC1, C9H13NO2:

Vibrational wavenumbers, cm⁻¹: 23, 53, 59, 86, 97, 129, 176, 186, 208, 267, 311, 374, 415, 449, 524, 551, 566, 579, 693, 749, 781, 841, 854, 865, 885, 914, 916, 943, 947, 962, 985, 1006, 1051, 1060, 1072, 1086, 1139, 1160, 1208, 1219, 1220, 1237, 1312, 1327, 1376, 1396, 1415, 1440, 1458, 1478, 1490, 1508, 1514, 1703, 1711, 1827, 3032, 3060, 3103, 3109, 3134, 3144, 3150, 3150, 3154, 3232, 3233, 3239, 3253
Zero-point energy: 543.1 kJ/mol
Entropy at 298.15 K (vibrations below 60 cm^-1 counted as 60): 475.6 J/(mol K)
Rotational constants (GHz): 2.959, 0.344, 0.332